# Conformers of O/N=C/C=C\c1ccco1, calculated (gas phase, atoms numbered as in the SMILES, hydrogens last, ±0.4 kJ/mol)

{"conformer": "1", "shape": "H11-O1-N2-C3 -180°; N2-C3-C4-C5 -180°; C4-C5-C6-C7 179°", "delta_e_kj_per_mol": 0.00}
{"conformer": "2", "shape": "H11-O1-N2-C3 180°; N2-C3-C4-C5 -174°; C4-C5-C6-C7 26°", "delta_e_kj_per_mol": 5.86}
{"conformer": "3", "shape": "H11-O1-N2-C3 180°; N2-C3-C4-C5 -1°; C4-C5-C6-C7 -1°", "delta_e_kj_per_mol": 16.70}

17
O/N=C/C=C\c1ccco1 conformer 1, 0.00 kJ/mol
O 3.88 -0.41 1.03
N 3.16 -0.96 -0.04
C 1.93 -0.58 0.00
C 1.05 -1.06 -1.03
C -0.26 -0.77 -1.18
C -1.11 0.06 -0.37
C -2.44 0.36 -0.52
C -2.78 1.23 0.56
C -1.65 1.40 1.28
O -0.62 0.69 0.73
H 4.76 -0.76 0.88
H 1.59 0.08 0.79
H 1.51 -1.71 -1.76
H -0.78 -1.22 -2.02
H -3.08 0.00 -1.30
H -3.74 1.68 0.77
H -1.41 1.96 2.17

17
O/N=C/C=C\c1ccco1 conformer 2, 5.86 kJ/mol
O -2.53 2.00 2.21
N -2.63 0.70 1.73
C -1.65 0.43 0.94
C -1.60 -0.87 0.31
C -0.59 -1.33 -0.44
C 0.68 -0.68 -0.69
C 1.46 0.22 -0.03
C 2.63 0.40 -0.83
C 2.48 -0.41 -1.91
O 1.31 -1.08 -1.84
H -3.30 2.08 2.77
H -0.90 1.19 0.74
H -2.48 -1.49 0.45
H -0.71 -2.29 -0.93
H 1.25 0.67 0.92
H 3.48 1.04 -0.62
H 3.09 -0.61 -2.77

17
O/N=C/C=C\c1ccco1 conformer 3, 16.70 kJ/mol
O 3.20 -0.30 -1.53
N 1.96 -0.01 -0.95
C 1.76 1.26 -0.99
C 0.57 1.92 -0.48
C -0.54 1.44 0.12
C -0.96 0.11 0.47
C -0.50 -1.17 0.35
C -1.48 -2.02 0.92
C -2.48 -1.21 1.35
O -2.19 0.09 1.08
H 3.26 -1.25 -1.44
H 2.52 1.89 -1.45
H 0.60 2.99 -0.61
H -1.27 2.19 0.41
H 0.44 -1.44 -0.09
H -1.46 -3.09 1.00
H -3.42 -1.39 1.83